Tautomeric equilibria, calculated (gas phase, 298.15 K, from a machine-learned potential, ±0.02 eV):

tautomer A	tautomer B	ΔH (A to B) (eV)	ΔG (A to B) (eV)
C#Cc1ccc2c(c1)NC(=CC)N2	C#Cc1ccc2nc(CC)[nH]c2c1	-0.882	-0.841
C#Cc1ccc2[nH]c(CC)nc2c1	C#Cc1ccc2nc(CC)[nH]c2c1	0.007	0.007